## Conformers of CP(C)[C@H]1CC[C@@H]([SiH3])C1=O, computed (gas phase, atoms numbered as in the SMILES, hydrogens last, ±0.1 kcal/mol)

conformer	shape	energy above the lowest (kcal/mol)
1	C1-P2-C4-C5 77°	0.00
2	C1-P2-C4-C5 -86°	0.22
3	C1-P2-C4-C5 39°	1.71
4	C1-P2-C4-C5 -43°	2.79